**Vibrations, calculated (gas phase, harmonic)**

CC(C)(C)[C@@H]1C(=O)NC(=O)[C@@H]1C1CCC1, C12H19NO2:

Vibrational wavenumbers, cm⁻¹: 51, 84, 109, 126, 138, 166, 176, 206, 221, 236, 255, 273, 300, 310, 329, 381, 393, 426, 459, 512, 556, 585, 635, 643, 662, 736, 749, 770, 793, 827, 855, 900, 921, 940, 948, 954, 960, 967, 980, 1004, 1042, 1044, 1065, 1080, 1121, 1156, 1180, 1199, 1223, 1242, 1248, 1262, 1265, 1268, 1277, 1288, 1301, 1308, 1337, 1356, 1370, 1376, 1384, 1403, 1407, 1435, 1486, 1489, 1494, 1495, 1500, 1515, 1515, 1522, 1531, 1792, 1831, 2990, 3028, 3031, 3044, 3062, 3068, 3074, 3082, 3093, 3097, 3102, 3114, 3119, 3121, 3128, 3142, 3143, 3145, 3622
Zero-point energy: 8.093 eV
Entropy at 298.15 K (vibrations below 60 cm^-1 counted as 60): 498.0 J/(mol K)
Rotational constants (GHz): 0.852, 0.518, 0.418

CC(C)(C)[C@@H]1C(=O)NC(=O)[C@H]1C1CCC1, C12H19NO2:

Vibrational wavenumbers, cm⁻¹: 36, 61, 67, 106, 119, 140, 171, 180, 233, 250, 268, 272, 301, 321, 335, 376, 390, 407, 443, 481, 576, 613, 630, 654, 676, 707, 726, 786, 808, 828, 891, 916, 930, 938, 952, 953, 963, 968, 971, 990, 1037, 1050, 1065, 1096, 1119, 1152, 1201, 1204, 1211, 1226, 1252, 1259, 1263, 1267, 1272, 1282, 1291, 1298, 1316, 1338, 1370, 1376, 1393, 1406, 1410, 1436, 1482, 1488, 1490, 1492, 1494, 1514, 1515, 1518, 1524, 1790, 1832, 3027, 3027, 3029, 3034, 3054, 3055, 3067, 3071, 3090, 3100, 3102, 3105, 3109, 3113, 3115, 3128, 3140, 3142, 3620
Zero-point energy: 8.077 eV
Entropy at 298.15 K (vibrations below 60 cm^-1 counted as 60): 509.4 J/(mol K)
Rotational constants (GHz): 0.833, 0.485, 0.388

O=C(/C=C/[N+](=O)[O-])OCC1CC1, C7H9NO4:

Vibrational wavenumbers, cm⁻¹: 31, 39, 69, 77, 123, 136, 169, 253, 274, 288, 352, 375, 505, 574, 647, 693, 769, 778, 784, 820, 853, 903, 915, 943, 957, 985, 997, 1022, 1046, 1061, 1089, 1139, 1184, 1206, 1224, 1230, 1270, 1317, 1329, 1387, 1391, 1445, 1478, 1498, 1522, 1594, 1708, 1781, 3082, 3141, 3149, 3157, 3177, 3234, 3238, 3253, 3261
Zero-point energy: 4.397 eV
Entropy at 298.15 K (vibrations below 60 cm^-1 counted as 60): 457.1 J/(mol K)
Rotational constants (GHz): 2.977, 0.337, 0.325